# Bond strengths, calculated (isolated molecules, 298.15 K, ±0.4 kcal/mol)

## CC(=O)OC=CCCl

{"bond": "C-C", "radicals_formed": "[CH3] + O=[C]OC=CCCl", "bond_dissociation_enthalpy_kcal_per_mol": 95.2}
{"bond": "C-O", "radicals_formed": "C[C]=O + [O]C=CCCl", "bond_dissociation_enthalpy_kcal_per_mol": 74.5}
{"bond": "C-O", "radicals_formed": "CC([O])=O + [CH]=CCCl", "bond_dissociation_enthalpy_kcal_per_mol": 100.6}
{"bond": "C-C", "radicals_formed": "[CH]=COC(C)=O + [CH2]Cl", "bond_dissociation_enthalpy_kcal_per_mol": 101.5}
{"bond": "C-Cl", "radicals_formed": "[CH2]C=COC(C)=O + [Cl]", "bond_dissociation_enthalpy_kcal_per_mol": 68.1}
{"bond": "C-H", "radicals_formed": "[CH2]C(=O)OC=CCCl + [H]", "bond_dissociation_enthalpy_kcal_per_mol": 98.4}
{"bond": "C-H", "radicals_formed": "CC(=O)O[C]=CCCl + [H]", "bond_dissociation_enthalpy_kcal_per_mol": 113.2}
{"bond": "C-H", "radicals_formed": "CC(=O)OC=[C]CCl + [H]", "bond_dissociation_enthalpy_kcal_per_mol": 112.0}
{"bond": "C-H", "radicals_formed": "CC(=O)OC=C[CH]Cl + [H]", "bond_dissociation_enthalpy_kcal_per_mol": 83.8}

## NCC=CCCl

{"bond": "C-N", "radicals_formed": "[NH2] + [CH2]C=CCCl", "bond_dissociation_enthalpy_kcal_per_mol": 70.7}
{"bond": "C-C", "radicals_formed": "[CH2]N + [CH]=CCCl", "bond_dissociation_enthalpy_kcal_per_mol": 94.5}
{"bond": "C-C", "radicals_formed": "[CH]=CCN + [CH2]Cl", "bond_dissociation_enthalpy_kcal_per_mol": 99.7}
{"bond": "C-Cl", "radicals_formed": "[CH2]C=CCN + [Cl]", "bond_dissociation_enthalpy_kcal_per_mol": 69.8}
{"bond": "N-H", "radicals_formed": "[NH]CC=CCCl + [H]", "bond_dissociation_enthalpy_kcal_per_mol": 100.3}
{"bond": "C-H", "radicals_formed": "N[CH]C=CCCl + [H]", "bond_dissociation_enthalpy_kcal_per_mol": 76.4}
{"bond": "C-H", "radicals_formed": "NC[C]=CCCl + [H]", "bond_dissociation_enthalpy_kcal_per_mol": 108.5}
{"bond": "C-H", "radicals_formed": "NCC=[C]CCl + [H]", "bond_dissociation_enthalpy_kcal_per_mol": 108.7}
{"bond": "C-H", "radicals_formed": "NCC=C[CH]Cl + [H]", "bond_dissociation_enthalpy_kcal_per_mol": 84.2}